**Reaction thermochemistry, computed (isolated molecules, 298.15 K, from a machine-learned potential, ±0.7 kcal/mol)**

reaction	reaction enthalpy (kcal/mol)
c1cnc2ocnc2c1 + nitric acid, O[N+](=O)[O-] = O=[N+]([O-])c1cnc2ocnc2c1 + water, O	-27.3
Clc1nc(Br)cs1 + nitric acid, O[N+](=O)[O-] = O=[N+]([O-])c1sc(Cl)nc1Br + water, O	-20.0
CC(=O)CC(=O)CN + methylamine, CN = CN=C(CN)CC(C)=O + water, O	-0.6
CC(C)c1nc(S(C)(=O)=O)cs1 + chlorine, ClCl = CC(C)c1nc(S(C)(=O)=O)c(Cl)s1 + hydrogen chloride, Cl	-20.3
CN(C)C=C=O + chlorine, ClCl = CN(C=C=O)CCl + hydrogen chloride, Cl	-34.0
CC(C)(C)c1cccc(C=CCCO)c1 + chlorine, ClCl = CC(C)(C)c1cccc(C=CCC(O)Cl)c1 + hydrogen chloride, Cl	-34.7
CC(C)c1cc(S)nc(CN)c1 + chlorine, ClCl = CC(CCl)c1cc(S)nc(CN)c1 + hydrogen chloride, Cl	-28.1
C=CC(=C)Cl + ethylene, C=C = ClC1=CCCCC1	-41.6
OB(O)C1CC=CCC1 + chlorine, ClCl = OB(O)C1CC=CCC1Cl + hydrogen chloride, Cl	-32.7
NC(=O)c1ccc2c(Br)c[nH]c2c1 + nitric acid, O[N+](=O)[O-] = NC(=O)c1ccc2c(Br)c([N+](=O)[O-])[nH]c2c1 + water, O	-25.8
C#Cc1coc(C)n1 + chlorine, ClCl = C#Cc1coc(CCl)n1 + hydrogen chloride, Cl	-23.5
CCCNC(=O)OCNC(C)=O + methane, C = ethane, CC + CCNC(=O)OCNC(C)=O	2.8